Conformers of C1CC[C@@H]2CNCNCC[C@H]2C1 (computed, isolated molecules, atoms numbered as in the SMILES, hydrogens last, ±0.1 kcal/mol):

{"conformer": "1", "shape": "C5 on C4 equatorial; C10 on C11 equatorial", "delta_e_kcal_per_mol": 0.00}
{"conformer": "2", "shape": "C5 on C4 equatorial; C10 on C11 equatorial", "delta_e_kcal_per_mol": 2.42}
{"conformer": "3", "shape": "differs in other angles", "delta_e_kcal_per_mol": 2.99}
{"conformer": "4", "shape": "differs in other angles", "delta_e_kcal_per_mol": 5.56}
{"conformer": "5", "shape": "differs in other angles", "delta_e_kcal_per_mol": 6.43}